Computed vibrations (gas phase, harmonic):

CC(=O)C[C@H](O)c1ccc(C#N)cc1, C11H11NO2:

Vibrational wavenumbers, cm⁻¹: 31, 44, 57, 79, 106, 127, 146, 210, 255, 264, 327, 376, 407, 441, 473, 499, 533, 559, 571, 576, 603, 654, 729, 744, 820, 840, 851, 860, 890, 965, 977, 989, 998, 1040, 1092, 1118, 1139, 1193, 1197, 1214, 1223, 1236, 1253, 1321, 1340, 1351, 1385, 1404, 1434, 1440, 1456, 1472, 1485, 1549, 1614, 1662, 1761, 2281, 3005, 3033, 3046, 3080, 3116, 3167, 3173, 3204, 3209, 3225, 3768
Zero-point energy: 123.9 kcal/mol
Entropy at 298.15 K (vibrations below 60 cm^-1 counted as 60): 486.2 J/(mol K)
Rotational constants (GHz): 2.160, 0.280, 0.264

CC(=O)C[C@H](O)c1ccc(Cl)cc1, C10H11ClO2:

Vibrational wavenumbers, cm⁻¹: 28, 48, 59, 82, 112, 149, 198, 218, 293, 323, 328, 396, 414, 446, 472, 523, 547, 576, 600, 641, 699, 727, 809, 832, 846, 849, 885, 964, 968, 987, 990, 1035, 1091, 1114, 1119, 1134, 1192, 1195, 1216, 1234, 1252, 1313, 1336, 1348, 1384, 1403, 1432, 1436, 1456, 1473, 1486, 1533, 1624, 1650, 1760, 3006, 3031, 3045, 3078, 3116, 3166, 3169, 3204, 3211, 3219, 3770
Zero-point energy: 119.0 kcal/mol
Entropy at 298.15 K (vibrations below 60 cm^-1 counted as 60): 475.5 J/(mol K)
Rotational constants (GHz): 2.142, 0.266, 0.253

CC(=O)C[C@H](O)c1ccc([N+](=O)[O-])cc1, C10H11NO4:

Vibrational wavenumbers, cm⁻¹: 27, 43, 52, 60, 78, 107, 140, 188, 211, 278, 296, 328, 381, 417, 439, 468, 504, 535, 542, 566, 596, 639, 683, 706, 763, 803, 846, 851, 859, 872, 898, 964, 986, 990, 1004, 1035, 1092, 1114, 1132, 1138, 1194, 1196, 1215, 1236, 1254, 1331, 1339, 1354, 1385, 1387, 1404, 1434, 1443, 1456, 1473, 1486, 1536, 1585, 1652, 1656, 1761, 3008, 3034, 3046, 3080, 3116, 3168, 3176, 3221, 3235, 3236, 3775
Zero-point energy: 126.5 kcal/mol
Entropy at 298.15 K (vibrations below 60 cm^-1 counted as 60): 504.2 J/(mol K)
Rotational constants (GHz): 1.856, 0.233, 0.220